# Geometry of [N-]=[N+]=CS, CH2N2S, computed (gas phase, Å, at the energy minimum)

6
[N-]=[N+]=CS
H -0.46 0.22 1.46
C -0.27 0.09 0.41
H 0.40 -2.04 -0.37
S -0.72 -1.32 -0.52
N 0.28 1.09 -0.21
N 0.76 1.96 -0.76

Rotational constants (GHz): 31.759, 3.263, 3.019